Reaction enthalpies from bond strengths, computed (gas phase, 298.15 K, bond dissociation enthalpies in kJ/mol, machine-learned potential, ±2 kJ/mol)

CC=CC=NC(F)(F)F + ClCl -> FC(F)(F)N=CC=CCl + CCl; broken C-C in CC=CC=NC(F)(F)F 435, Cl-Cl in ClCl 242; formed C-Cl in FC(F)(F)N=CC=CCl 397, C-Cl in CCl 350; ΔH 677 - 747 = -70 kJ/mol

COc1cncc(C#N)c1 + ClCl -> Cl + N#Cc1cncc(OCCl)c1; broken H-C in COc1cncc(C#N)c1 413, Cl-Cl in ClCl 242; formed H-Cl in Cl 431, C-Cl in N#Cc1cncc(OCCl)c1 345; ΔH 655 - 776 = -121 kJ/mol